**Reaction thermochemistry, calculated (isolated molecules, 298.15 K, from a machine-learned potential, ±0.8 kcal/mol)**

| reaction | type | heat of reaction (kcal/mol) | ΔG (kcal/mol) |
| --- | --- | --- | --- |
| C=Cc1ccc(OC)cn1 + ClCl -> C=Cc1ncc(OC)cc1Cl + Cl | chlorination of the aromatic ring | -28.2 | -27.8 |
| C=Cc1ccc(OC)cn1 + Br -> COc1ccc(CCBr)nc1 | addition of hydrogen bromide to the C=C bond | -15.5 | -4.7 |
| C=Cc1ccc(OC)cn1 + BrBr -> COc1ccc(C(Br)CBr)nc1 | addition of bromine to the C=C bond | -27.2 | -15.8 |
| C=Cc1ccc(OC)cn1 + ClCl -> C=Cc1ccc(OC)c(Cl)n1 + Cl | chlorination of the aromatic ring | -29.8 | -29.3 |
| C=Cc1ccc(OC)cn1 + O -> COc1ccc(C(C)O)nc1 | addition of water to the C=C bond | -11.4 | -0.1 |
| C=Cc1ccc(OC)cn1 + O[N+](=O)[O-] -> C=Cc1ccc(OC)c([N+](=O)[O-])n1 + O | nitration of the aromatic ring with nitric acid | -25.3 | -24.4 |
| C=Cc1ccc(OC)cn1 + Cl -> COc1ccc(C(C)Cl)nc1 | addition of hydrogen chloride to the C=C bond | -14.2 | -3.5 |
| C=Cc1ccc(OC)cn1 + ClCl -> C=Cc1ccc(OCCl)cn1 + Cl | chlorination of a saturated carbon | -29.9 | -29.1 |
| COc1onnc1O + ClCl -> Oc1nnoc1OCCl + Cl | chlorination of a saturated carbon | -28.4 | -27.5 |
| CC1COCCC1Cl + ClCl -> CC1(Cl)COCCC1Cl + Cl | chlorination of a saturated carbon | -30.4 | -29.4 |
| CC1COCCC1Cl + O -> CC1COCCC1O + Cl | exchange of chlorine for hydroxyl | 5.7 | 6.1 |
| CC1COCCC1Cl -> CC1C=CCOC1 + Cl | loss of hydrogen chloride | 17.5 | 6.4 |
| CC1COCCC1Cl + ClCl -> CC1COC(Cl)CC1Cl + Cl | chlorination of a saturated carbon | -29.6 | -28.9 |
| CC1COCCC1Cl -> CC1=CCCOC1 + Cl | loss of hydrogen chloride | 15.4 | 4.2 |
| CC(=O)NC=C=CCc1cccs1 + O -> CC(=O)NCC(O)=CCc1cccs1 | addition of water to the C=C bond | -28.6 | -16.3 |
| CC(=O)NC=C=CCc1cccs1 + O -> CC(=O)NC=CC(O)Cc1cccs1 | addition of water to the C=C bond | -25.4 | -13.3 |
| CC(=O)NC=C=CCc1cccs1 + O[N+](=O)[O-] -> CC(=O)NC=C=CCc1ccc([N+](=O)[O-])s1 + O | nitration of the aromatic ring with nitric acid | -27.2 | -25.5 |
| CC(=O)NC=C=CCc1cccs1 + C=CC=C -> CC(=O)NC=C1CC=CCC1Cc1cccs1 | Diels-Alder reaction with 1,3-butadiene | -54.7 | -39.3 |
| CC(=O)NC=C=CCc1cccs1 + O -> CC(=O)O + NC=C=CCc1cccs1 | hydrolysis of the C(=O)-N bond | 4.5 | 2.9 |
| CC(=O)NC=C=CCc1cccs1 + Br -> CC(=O)NC=CC(Br)Cc1cccs1 | addition of hydrogen bromide to the C=C bond | -30.8 | -19.4 |
| CC(=O)NC=C=CCc1cccs1 + BrBr -> CC(=O)NC(Br)C(Br)=CCc1cccs1 | addition of bromine to the C=C bond | -39.4 | -27.1 |
| CC(=O)NC=C=CCc1cccs1 + ClCl -> O=C(CCl)NC=C=CCc1cccs1 + Cl | chlorination of a saturated carbon | -27.3 | -25.8 |
| CC(C)(C)c1nc2ccc(C(N)=O)cc2[nH]1 + ClCl -> CC(C)(C)c1nc2c(Cl)cc(C(N)=O)cc2[nH]1 + Cl | chlorination of the aromatic ring | -28.1 | -27.7 |
| CC(C)(C)c1nc2ccc(C(N)=O)cc2[nH]1 + C -> Cc1ccc2nc(C(C)(C)C)[nH]c2c1 + NC=O | exchange of groups with methane | 9.9 | 6.4 |
| CC(C)(C)c1nc2ccc(C(N)=O)cc2[nH]1 + O -> CC(C)(C)c1nc2ccc(C(=O)O)cc2[nH]1 + N | hydrolysis of the C(=O)-N bond | -0.1 | -0.1 |
| CC(C)(C)c1nc2ccc(C(N)=O)cc2[nH]1 + ClCl -> CC(C)(C)c1nc2cc(Cl)c(C(N)=O)cc2[nH]1 + Cl | chlorination of the aromatic ring | -26.3 | -25.7 |
| CC(C)(C)c1nc2ccc(C(N)=O)cc2[nH]1 + O[N+](=O)[O-] -> CC(C)(C)c1nc2cc([N+](=O)[O-])c(C(N)=O)cc2[nH]1 + O | nitration of the aromatic ring with nitric acid | -24.4 | -22.9 |
| CC(C)(C)c1nc2ccc(C(N)=O)cc2[nH]1 + ClCl -> CC(C)(CCl)c1nc2ccc(C(N)=O)cc2[nH]1 + Cl | chlorination of a saturated carbon | -28.8 | -28.0 |
| CC(C)(C)c1nc2ccc(C(N)=O)cc2[nH]1 + O[N+](=O)[O-] -> CC(C)(C)c1nc2c([N+](=O)[O-])cc(C(N)=O)cc2[nH]1 + O | nitration of the aromatic ring with nitric acid | -26.1 | -24.9 |
| CC(C)(C)c1nc2ccc(C(N)=O)cc2[nH]1 + C -> CC + CC(C)c1nc2ccc(C(N)=O)cc2[nH]1 | exchange of groups with methane | 5.1 | 3.5 |
| C=Cc1cccc(C(=O)OCC(C)(C)C)c1 + Br -> CC(Br)c1cccc(C(=O)OCC(C)(C)C)c1 | addition of hydrogen bromide to the C=C bond | -16.3 | -5.0 |
| C=Cc1cccc(C(=O)OCC(C)(C)C)c1 + ClCl -> C=Cc1cccc(C(=O)OC(Cl)C(C)(C)C)c1 + Cl | chlorination of a saturated carbon | -30.3 | -29.3 |
| C=Cc1cccc(C(=O)OCC(C)(C)C)c1 + ClCl -> C=Cc1cc(Cl)cc(C(=O)OCC(C)(C)C)c1 + Cl | chlorination of the aromatic ring | -29.0 | -28.3 |
| C=Cc1cccc(C(=O)OCC(C)(C)C)c1 + Br -> CC(C)(C)COC(=O)c1cccc(CCBr)c1 | addition of hydrogen bromide to the C=C bond | -15.0 | -4.1 |
| C=Cc1cccc(C(=O)OCC(C)(C)C)c1 + ClCl -> C=Cc1cccc(C(=O)OCC(C)(C)C)c1Cl + Cl | chlorination of the aromatic ring | -23.4 | -22.3 |
| C=Cc1cccc(C(=O)OCC(C)(C)C)c1 + O -> C=Cc1cccc(C(=O)O)c1 + CC(C)(C)CO | hydrolysis of the C(=O)-O bond | 5.2 | 3.3 |
| C=Cc1cccc(C(=O)OCC(C)(C)C)c1 + ClCl -> C=Cc1cccc(C(=O)OCC(C)(C)CCl)c1 + Cl | chlorination of a saturated carbon | -28.6 | -27.3 |
| C=Cc1cccc(C(=O)OCC(C)(C)C)c1 + Cl -> CC(C)(C)COC(=O)c1cccc(CCCl)c1 | addition of hydrogen chloride to the C=C bond | -12.9 | -2.1 |
| O=P(O)(O)C1CC(C2CC2)CO1 + [H][H] -> CCCC1COC(P(=O)(O)O)C1 | opening of the three-membered ring with hydrogen | -35.2 | -27.7 |
| O=P(O)(O)C1CC(C2CC2)CO1 + ClCl -> O=P(O)(O)C1CC(C2CC2Cl)CO1 + Cl | chlorination of a saturated carbon | -27.0 | -26.4 |
| O=P(O)(O)C1CC(C2CC2)CO1 + [H][H] -> CC(C)C1COC(P(=O)(O)O)C1 | opening of the three-membered ring with hydrogen | -37.4 | -29.3 |
| O=P(O)(O)C1CC(C2CC2)CO1 + ClCl -> O=P(O)(O)C1CC(C2CC2)C(Cl)O1 + Cl | chlorination of a saturated carbon | -34.3 | -34.0 |
| COP(=O)(OC)c1cccc(CC(C)=O)c1 + O -> CO + COP(=O)(O)c1cccc(CC(C)=O)c1 | hydrolysis of the phosphate | 3.4 | 2.1 |
| COP(=O)(OC)c1cccc(CC(C)=O)c1 + ClCl -> COP(=O)(OC)c1ccc(Cl)c(CC(C)=O)c1 + Cl | chlorination of the aromatic ring | -29.9 | -29.1 |
| COP(=O)(OC)c1cccc(CC(C)=O)c1 + ClCl -> COP(=O)(OC)c1cccc(CC(=O)CCl)c1 + Cl | chlorination of a saturated carbon | -24.5 | -23.4 |
| COP(=O)(OC)c1cccc(CC(C)=O)c1 + C -> CC=O + CCc1cccc(P(=O)(OC)OC)c1 | exchange of groups with methane | 9.2 | 6.9 |
| COP(=O)(OC)c1cccc(CC(C)=O)c1 + NO -> COP(=O)(OC)c1cccc(CC(C)=NO)c1 + O | oxime formation | -11.4 | -9.8 |
| COP(=O)(OC)c1cccc(CC(C)=O)c1 + CO -> COC(C)(O)Cc1cccc(P(=O)(OC)OC)c1 | addition of methanol to the carbonyl group | -10.0 | 4.1 |
| COP(=O)(OC)c1cccc(CC(C)=O)c1 + CN -> CN=C(C)Cc1cccc(P(=O)(OC)OC)c1 + O | imine formation with methylamine | -0.9 | 0.3 |
| COP(=O)(OC)c1cccc(CC(C)=O)c1 + ClCl -> COP(=O)(OCCl)c1cccc(CC(C)=O)c1 + Cl | chlorination of a saturated carbon | -30.0 | -28.6 |
| C#Cc1ccccc1S + O[N+](=O)[O-] -> C#Cc1cc([N+](=O)[O-])ccc1S + O | nitration of the aromatic ring with nitric acid | -29.8 | -28.4 |
| C#Cc1ccccc1S + O[N+](=O)[O-] -> C#Cc1cccc([N+](=O)[O-])c1S + O | nitration of the aromatic ring with nitric acid | -26.5 | -24.5 |
| C#Cc1ccccc1S + ClCl -> C#Cc1c(S)cccc1Cl + Cl | chlorination of the aromatic ring | -28.0 | -27.5 |
| C#Cc1ccccc1S + [H][H] -> C=Cc1ccccc1S | hydrogenation of the C#C bond to C=C | -39.2 | -30.4 |
| C#Cc1ccccc1S + ClCl -> C#Cc1cccc(Cl)c1S + Cl | chlorination of the aromatic ring | -28.6 | -27.8 |
| C#Cc1ccccc1S + C -> C#C + Cc1ccccc1S | exchange of groups with methane | 8.8 | 8.7 |
| CC(=O)N1CCC(N(C)C)CC1 + ClCl -> CC(=O)N1CCC(N(C)C)CC1Cl + Cl | chlorination of a saturated carbon | -33.5 | -32.8 |
| CC(=O)N1CCC(N(C)C)CC1 + C -> CC + CN(C)C1CCN(C=O)CC1 | exchange of groups with methane | 6.3 | 5.4 |
| CC(=O)N1CCC(N(C)C)CC1 + ClCl -> CN(C)C1CCN(C(=O)CCl)CC1 + Cl | chlorination of a saturated carbon | -25.3 | -24.5 |
| N#Cc1cccc(Br)c1 + Cl -> N#Cc1cccc(Cl)c1 + Br | exchange of bromine for chlorine | 1.0 | 1.0 |
| N#Cc1cccc(Br)c1 + O[N+](=O)[O-] -> N#Cc1cc(Br)cc([N+](=O)[O-])c1 + O | nitration of the aromatic ring with nitric acid | -26.4 | -25.1 |
| N#Cc1cccc(Br)c1 + ClCl -> N#Cc1ccc(Cl)c(Br)c1 + Cl | chlorination of the aromatic ring | -26.7 | -26.1 |
| N#Cc1cccc(Br)c1 + ClCl -> N#Cc1cc(Cl)cc(Br)c1 + Cl | chlorination of the aromatic ring | -27.5 | -27.0 |
| N#Cc1cccc(Br)c1 + C -> C#N + Cc1cccc(Br)c1 | exchange of groups with methane | 7.4 | 6.3 |
| N#Cc1cccc(Br)c1 + O -> NC(=O)c1cccc(Br)c1 | addition of water to the C≡N bond | -18.3 | -6.9 |
| N#Cc1cccc(Br)c1 + O[N+](=O)[O-] -> N#Cc1cc(Br)ccc1[N+](=O)[O-] + O | nitration of the aromatic ring with nitric acid | -22.6 | -21.1 |
| CC(=O)Nc1ccnc([N+](=O)[O-])n1 + O[N+](=O)[O-] -> CC(=O)Nc1cc([N+](=O)[O-])nc([N+](=O)[O-])n1 + O | nitration of the aromatic ring with nitric acid | -22.8 | -21.3 |
| CC(=O)Nc1ccnc([N+](=O)[O-])n1 + ClCl -> CC(=O)Nc1cc(Cl)nc([N+](=O)[O-])n1 + Cl | chlorination of the aromatic ring | -29.0 | -28.5 |
| CC(=O)Nc1ccnc([N+](=O)[O-])n1 + 3 [H][H] -> CC(=O)Nc1ccnc(N)n1 + 2 O | reduction of the nitro group with hydrogen | -125.3 | -121.8 |
| CC(=O)Nc1ccnc([N+](=O)[O-])n1 + ClCl -> O=C(CCl)Nc1ccnc([N+](=O)[O-])n1 + Cl | chlorination of a saturated carbon | -25.1 | -23.9 |
| CC(=O)Nc1ccnc([N+](=O)[O-])n1 + ClCl -> CC(=O)Nc1nc([N+](=O)[O-])ncc1Cl + Cl | chlorination of the aromatic ring | -23.6 | -22.3 |
| CC(=O)Nc1ccnc([N+](=O)[O-])n1 + O -> CC(=O)O + Nc1ccnc([N+](=O)[O-])n1 | hydrolysis of the C(=O)-N bond | -0.1 | -1.6 |
| CC(=O)Nc1ccnc([N+](=O)[O-])n1 + C -> CC + O=CNc1ccnc([N+](=O)[O-])n1 | exchange of groups with methane | 10.2 | 10.2 |
| CC(=O)Nc1ccnc([N+](=O)[O-])n1 + O[N+](=O)[O-] -> CC(=O)Nc1nc([N+](=O)[O-])ncc1[N+](=O)[O-] + O | nitration of the aromatic ring with nitric acid | -19.9 | -17.5 |